**Proton affinities of COOC(=O)CCC(C)=O, calculated (isolated molecules, 298.15 K, machine-learned potential, ±0.02 eV)**

ion formed: atom; proton affinity (eV)
- COOC(=[OH+])CCC(C)=O: O; 9.147